## Computed bond dissociation enthalpies of C#CCSCC (gas phase, 298.15 K, ±1.8 kJ/mol)

bond: radicals formed, bond dissociation enthalpy (kJ/mol)
- C-S: C#C[CH2] + CC[S], 258
- C-S: C#CC[S] + ethyl radical ([CH2]C), 314
- C-H: C#C[CH]SCC + hydrogen atom ([H]), 344
- C-C: C#CCS[CH2] + methyl radical ([CH3]), 349
- C-H: C#CCS[CH]C + hydrogen atom ([H]), 392
- C-H: C#CCSC[CH2] + hydrogen atom ([H]), 420
- C-C: [C]#C + [CH2]SCC, 487
- C-H: [C]#CCSCC + hydrogen atom ([H]), 557